Heats of reaction (calculated, isolated molecules, 298.15 K, ±0.03 eV)

| reaction | ΔH (eV) | Gibbs energy of reaction (eV) |
| --- | --- | --- |
| CC(C)C(C)CCC#N ⇌ CC(CCC#N)C1CC1 + [H][H] | 1.511 | 1.166 |
| CC(CCC(N)=O)C1CC1 ⇌ CC(CCC#N)C1CC1 + O | 0.710 | 0.232 |
| CC(CCC#N)N(C)CCl + Cl ⇌ CC(CCC#N)N(C)C + ClCl | 1.443 | 1.411 |
| CC#N + CCC(C)N(C)C ⇌ CC(CCC#N)N(C)C + C | -0.165 | -0.099 |
| CC(N)CCC#N + N#N ⇌ CC(CCC#N)N=[N+]=[N-] + [H][H] | 3.298 | 3.382 |
| CC(Cl)(CCC#N)N=[N+]=[N-] + Cl ⇌ CC(CCC#N)N=[N+]=[N-] + ClCl | 1.355 | 1.322 |
| CCC1CC1 + CCCC=O ⇌ CC(CCC=O)C1CC1 + C | -0.207 | -0.082 |
| CC(CCC=NO)C1CC1 + O ⇌ CC(CCC=O)C1CC1 + NO | 0.525 | 0.490 |